Effects of one substituent, computed (isolated molecules, 298.15 K, ±2 kJ/mol)

Bond dissociation enthalpy:

| substituent | molecule | product | bond dissociation enthalpy (kJ/mol) |
| --- | --- | --- | --- |
| acetamido | CCCc1cccc(NC(C)=O)c1 | [CH2]CC + CC(=O)Nc1c[c]ccc1 | 430.7 |
| amino | CCCc1cccc(N)c1 | [CH2]CC + Nc1c[c]ccc1 | 428.7 |
| acetyl | CCCc1cccc(C(C)=O)c1 | [CH2]CC + CC(=O)c1c[c]ccc1 | 431.3 |
| methylsulfonyl | CCCc1cccc(S(C)(=O)=O)c1 | [CH2]CC + CS(=O)(=O)c1c[c]ccc1 | 434.4 |
| formyl | CCCc1cccc(C=O)c1 | [CH2]CC + O=Cc1c[c]ccc1 | 432.0 |
| ethynyl | C#Cc1cccc(CCC)c1 | C#Cc1c[c]ccc1 + [CH2]CC | 431.5 |
| isopropyl | CCCc1cccc(C(C)C)c1 | [CH2]CC + CC(C)c1c[c]ccc1 | 429.1 |
| tert-butyl | CCCc1cccc(C(C)(C)C)c1 | [CH2]CC + CC(C)(C)c1c[c]ccc1 | 429.2 |
| ethyl | CCCc1cccc(CC)c1 | [CH2]CC + CCc1c[c]ccc1 | 429.2 |
| benzyl | CCCc1cccc(Cc2ccccc2)c1 | [CH2]CC + [c]1cccc(Cc2ccccc2)c1 | 431.0 |
| phenyl | CCCc1cccc(-c2ccccc2)c1 | [CH2]CC + [c]1cccc(-c2ccccc2)c1 | 430.3 |
| hydroxymethyl | CCCc1cccc(CO)c1 | [CH2]CC + OCc1c[c]ccc1 | 429.6 |
| methyl | CCCc1cccc(C)c1 | [CH2]CC + Cc1c[c]ccc1 | 429.0 |
| cyclopropyl | CCCc1cccc(C2CC2)c1 | [CH2]CC + [c]1cccc(C2CC2)c1 | 429.1 |
| trifluoromethyl | CCCc1cccc(C(F)(F)F)c1 | [CH2]CC + FC(F)(F)c1c[c]ccc1 | 433.9 |
| methoxy | CCCc1cccc(OC)c1 | [CH2]CC + COc1c[c]ccc1 | 429.0 |
| vinyl | C=Cc1cccc(CCC)c1 | C=Cc1c[c]ccc1 + [CH2]CC | 429.8 |
| chloro | CCCc1cccc(Cl)c1 | [CH2]CC + Clc1c[c]ccc1 | 431.7 |
| carboxy | CCCc1cccc(C(=O)O)c1 | [CH2]CC + O=C(O)c1c[c]ccc1 | 432.7 |
| H | CCCc1ccccc1 | [CH2]CC + [c]1ccccc1 | 429.4 |
| fluoro | CCCc1cccc(F)c1 | [CH2]CC + Fc1c[c]ccc1 | 431.7 |
| nitro | CCCc1cccc([N+](=O)[O-])c1 | [CH2]CC + O=[N+]([O-])c1c[c]ccc1 | 435.5 |
| bromo | CCCc1cccc(Br)c1 | [CH2]CC + Brc1c[c]ccc1 | 431.7 |
| dimethylamino | CCCc1cccc(N(C)C)c1 | [CH2]CC + CN(C)c1c[c]ccc1 | 427.9 |
| carbamoyl | CCCc1cccc(C(N)=O)c1 | [CH2]CC + NC(=O)c1c[c]ccc1 | 432.0 |
| acetoxy | CCCc1cccc(OC(C)=O)c1 | [CH2]CC + CC(=O)Oc1c[c]ccc1 | 432.7 |
| hydroxy | CCCc1cccc(O)c1 | [CH2]CC + Oc1c[c]ccc1 | 430.1 |
| mercapto | CCCc1cccc(S)c1 | [CH2]CC + Sc1c[c]ccc1 | 430.5 |
| methoxycarbonyl | CCCc1cccc(C(=O)OC)c1 | [CH2]CC + COC(=O)c1c[c]ccc1 | 432.1 |
| cyano | CCCc1cccc(C#N)c1 | [CH2]CC + N#Cc1c[c]ccc1 | 434.8 |
| methylthio | CCCc1cccc(SC)c1 | [CH2]CC + CSc1c[c]ccc1 | 429.7 |
| aminomethyl | CCCc1cccc(CN)c1 | [CH2]CC + NCc1c[c]ccc1 | 429.4 |

Oxidation of the C(=O)-H group with hydrogen peroxide with OO:

| substituent | molecule | product | reaction enthalpy (kJ/mol) |
| --- | --- | --- | --- |
| dihydroxyboryl | C=CCC(CC=O)B(O)O | C=CCC(CC(=O)O)B(O)O + O | -375.1 |
| cyclobutyl | C=CCC(CC=O)C1CCC1 | C=CCC(CC(=O)O)C1CCC1 + O | -370.9 |
| allyl | C=CCC(CC=C)CC=O | C=CCC(CC=C)CC(=O)O + O | -372.5 |
| methyl | C=CCC(C)CC=O | C=CCC(C)CC(=O)O + O | -373.2 |
| 4-fluorophenyl | C=CCC(CC=O)c1ccc(F)cc1 | C=CCC(CC(=O)O)c1ccc(F)cc1 + O | -373.5 |
| H | C=CCCCC=O | C=CCCCC(=O)O + O | -371.6 |